Computed positions (Å) and forces (eV/Å, ±0.009), a distorted molecule. Atoms in the order of the SMILES, hydrogens last

C[S@](=O)C=C=CCCc1ccccc1:

Energy above the relaxed shape: 0.154 eV

28
positions, forces
C 0.511 -1.201 -2.352 -0.019 0.031 0.024
S 1.602 0.229 -2.345 -0.026 0.000 0.006
O 2.441 0.124 -3.560 0.009 0.002 -0.013
C 2.616 -0.337 -0.978 0.012 -0.028 -0.021
C 2.392 0.082 0.236 -0.014 0.025 0.079
C 2.092 0.508 1.436 0.022 0.006 -0.042
C 1.119 -0.183 2.349 -0.003 0.025 0.011
C -0.219 0.570 2.448 0.017 0.011 -0.011
C -1.035 0.476 1.188 -0.013 0.083 -0.105
C -0.991 1.476 0.217 0.008 -0.032 0.030
C -1.745 1.373 -0.948 0.029 0.035 0.009
C -2.555 0.264 -1.159 -0.045 -0.045 -0.019
C -2.600 -0.746 -0.202 0.003 0.050 -0.037
C -1.844 -0.639 0.959 0.164 2.680 -2.550
H 1.113 -2.096 -2.488 0.020 -0.027 -0.004
H -0.043 -1.224 -1.414 0.010 -0.002 -0.021
H -0.171 -1.070 -3.190 0.001 0.000 -0.003
H 3.415 -1.011 -1.266 -0.003 0.006 -0.006
H 2.549 1.428 1.789 -0.012 -0.017 -0.007
H 1.559 -0.253 3.345 0.004 -0.002 0.003
H 0.938 -1.197 1.995 -0.002 -0.014 -0.003
H -0.790 0.152 3.278 -0.006 -0.009 0.019
H -0.025 1.618 2.687 -0.008 -0.020 0.001
H -0.364 2.344 0.375 0.008 0.018 -0.001
H -1.697 2.159 -1.688 -0.001 -0.004 -0.003
H -3.147 0.186 -2.060 0.006 0.006 0.001
H -3.229 -1.612 -0.357 0.014 0.018 0.005
H -1.887 -1.361 1.645 -0.174 -2.796 2.656